Calculated bonds broken and formed (isolated molecules, 298.15 K, bond dissociation enthalpies in kJ/mol, from a machine-learned potential, ±2 kJ/mol)

C#Cc1c[nH]c(S)n1 + S -> C#CS + Sc1ncc[nH]1; broken C-C in C#Cc1c[nH]c(S)n1 604.6, S-H in S 380.5; formed C-S in C#CS 449.8, C-H in Sc1ncc[nH]1 493.4; ΔH 985.1 - 943.2 = 41.9 kJ/mol